Reaction energies (calculated, isolated molecules, 298.15 K, machine-learned potential, ±0.03 eV)

{"reaction": "Cc1coc(CO)n1 → Cc1coc(C=O)n1 + [H][H]", "reaction_enthalpy_ev": 0.851}
{"reaction": "Cc1coc(CO)n1 + ClCl → Cc1nc(CO)oc1Cl + Cl", "reaction_enthalpy_ev": -1.115}
{"reaction": "Cc1coc(CO)n1 + C → CO + Cc1coc(C)n1", "reaction_enthalpy_ev": 0.163}
{"reaction": "Cc1coc(CO)n1 + ClCl → OCc1nc(CCl)co1 + Cl", "reaction_enthalpy_ev": -1.095}
{"reaction": "Oc1ccc(C2CC2)o1 + ClCl → Oc1oc(C2CC2)cc1Cl + Cl", "reaction_enthalpy_ev": -1.140}
{"reaction": "Oc1ccc(C2CC2)o1 + ClCl → Oc1ccc(C2(Cl)CC2)o1 + Cl", "reaction_enthalpy_ev": -1.225}
{"reaction": "Oc1ccc(C2CC2)o1 + [H][H] → CC(C)c1ccc(O)o1", "reaction_enthalpy_ev": -1.616}
{"reaction": "Oc1ccc(C2CC2)o1 + O[N+](=O)[O-] → O=[N+]([O-])c1cc(O)oc1C1CC1 + O", "reaction_enthalpy_ev": -1.259}